Effects of one substituent (calculated, gas phase, 298.15 K, ±0.5 kcal/mol)

**Bond dissociation enthalpy**

| substituent | molecule | product | bond dissociation enthalpy (kcal/mol) |
| --- | --- | --- | --- |
| silyl | O=C(CS)NC[SiH3] | O=C(CS)[N]C[SiH3] + [H] | 103.4 |
| aminomethyl | NCCNC(=O)CS | NCC[N]C(=O)CS + [H] | 108.2 |
| methylthio | CSCNC(=O)CS | CSC[N]C(=O)CS + [H] | 108.3 |
| tert-butyl | CC(C)(C)CNC(=O)CS | CC(C)(C)C[N]C(=O)CS + [H] | 108.4 |
| ethyl | CCCNC(=O)CS | CCC[N]C(=O)CS + [H] | 108.4 |
| dimethylamino | CN(C)CNC(=O)CS | CN(C)C[N]C(=O)CS + [H] | 108.6 |
| methoxycarbonyl | COC(=O)CNC(=O)CS | COC(=O)C[N]C(=O)CS + [H] | 109.5 |
| acetyl | CC(=O)CNC(=O)CS | CC(=O)C[N]C(=O)CS + [H] | 109.6 |
| carbamoyl | NC(=O)CNC(=O)CS | NC(=O)C[N]C(=O)CS + [H] | 110.3 |
| trifluoromethyl | O=C(CS)NCC(F)(F)F | O=C(CS)[N]CC(F)(F)F + [H] | 110.3 |
| bromo | O=C(CS)NCBr | O=C(CS)[N]CBr + [H] | 110.3 |
| acetamido | CC(=O)NCNC(=O)CS | CC(=O)NC[N]C(=O)CS + [H] | 112.1 |

**Proton affinity**

| substituent | molecule | product | proton affinity (kcal/mol) |
| --- | --- | --- | --- |
| trifluoromethyl | COP(C)(=O)OCC(F)(F)F | C[OH+]P(C)(=O)OCC(F)(F)F | 181.6 |
| silyl | COP(C)(=O)OC[SiH3] | C[OH+]P(C)(=O)OC[SiH3] | 184.5 |
| vinyl | C=CCOP(C)(=O)OC | C=CCOP(C)(=O)[OH+]C | 185.8 |
| cyclopropyl | COP(C)(=O)OCC1CC1 | C[OH+]P(C)(=O)OCC1CC1 | 186.7 |
| isopropyl | COP(C)(=O)OCC(C)C | C[OH+]P(C)(=O)OCC(C)C | 186.9 |
| difluoromethyl | COP(C)(=O)OCC(F)F | C[OH+]P(C)(=O)OCC(F)F | 187.0 |
| 4-pyridyl | COP(C)(=O)OCc1ccncc1 | C[OH+]P(C)(=O)OCc1ccncc1 | 188.6 |
| cyclobutyl | COP(C)(=O)OCC1CCC1 | C[OH+]P(C)(=O)OCC1CCC1 | 188.8 |
| cyanomethyl | COP(C)(=O)OCCC#N | C[OH+]P(C)(=O)OCCC#N | 193.3 |
| 2-furyl | COP(C)(=O)OCc1ccco1 | C[OH+]P(C)(=O)OCc1ccco1 | 194.6 |
| 4-methoxyphenyl | COc1ccc(COP(C)(=O)OC)cc1 | COc1ccc(COP(C)(=O)[OH+]C)cc1 | 196.2 |
| carboxymethyl | COP(C)(=O)OCCC(=O)O | C[OH+]P(C)(=O)OCCC(=O)O | 204.1 |